## Tautomeric equilibria, calculated (gas phase, 298.15 K, ±0.5 kcal/mol)

tautomer A	tautomer B	ΔH (A to B) (kcal/mol)	ΔG (A to B) (kcal/mol)
carbamoylbenzene (NC(=O)c1ccccc1)	N=C(O)c1ccccc1	11.3	11.6
CC(=O)OCC(O)CC(C)(C)C	C=C(O)OCC(O)CC(C)(C)C	27.4	28.0
COc1ccnc(C(N)=O)n1	COc1ccnc(C(=N)O)n1	11.2	11.9